**Conformers (computed, isolated molecules, atoms numbered as in the SMILES, hydrogens last, machine-learned potential, ±0.1 kcal/mol)**

CN(C)[C@H]1C[C@@H]1C(=O)OCC(N)=O:

| conformer | shape | relative energy (kcal/mol) |
| --- | --- | --- |
| 1 | C1-N2-C4-C5 -154°; C5-C6-C7-O8 -31°; C6-C7-O9-C10 180°; C7-O9-C10-C11 177°; O9-C10-C11-N12 -1° | 0.00 |
| 2 | C1-N2-C4-C5 83°; C5-C6-C7-O8 -30°; C6-C7-O9-C10 -177°; C7-O9-C10-C11 -88°; O9-C10-C11-N12 58°; hydrogen bond N12-H···O8 2.07 Å | 0.03 |
| 3 | C1-N2-C4-C5 -153°; C5-C6-C7-O8 -28°; C6-C7-O9-C10 -180°; C7-O9-C10-C11 -91°; O9-C10-C11-N12 -7° | 0.51 |
| 4 | C1-N2-C4-C5 -154°; C5-C6-C7-O8 -33°; C6-C7-O9-C10 -177°; C7-O9-C10-C11 67°; O9-C10-C11-N12 -156° | 1.74 |

O=C(O)C[N+](=O)[O-]:

| conformer | shape | relative energy (kcal/mol) |
| --- | --- | --- |
| 1 | O1-C2-O3-H8 0°; O1-C2-C4-N5 0°; C2-C4-N5-O6 -91° | 0.00 |
| 2 | O1-C2-O3-H8 -1°; O1-C2-C4-N5 166°; C2-C4-N5-O6 100° | 0.43 |
| 3 | O1-C2-O3-H8 -180°; O1-C2-C4-N5 -154°; C2-C4-N5-O6 -44°; hydrogen bond O3-H···O6 1.80 Å | 1.06 |
| 4 | O1-C2-O3-H8 -180°; O1-C2-C4-N5 1°; C2-C4-N5-O6 90° | 6.27 |